## Electron affinities of radicals, calculated (gas phase, 298.15 K, ±0.02 eV)

| radical | anion | electron affinity (eV) |
| --- | --- | --- |
| CCC(C)(C)c1ccc([NH])cc1 | CCC(C)(C)c1ccc([NH-])cc1 | 1.609 |